# Isomers (computed, gas phase, 298.15 K)

## C14H16ClN3O5 (±0.014 eV)

isomer                                                    enthalpy above the lowest of these (eV)
NCc1c(C(=O)O)cc(/C=C/NO)c2c1[C@@H](N)[C@@](Cl)(C(=O)O)C2  0.000
NCc1c(C(=O)O)cc(/C=C/NO)c2c1[C@@H](N)[C@](Cl)(C(=O)O)C2   0.031
NCc1c(C(=O)O)cc(/C=C\NO)c2c1[C@@H](N)[C@](Cl)(C(=O)O)C2   0.059
NCc1c(C(=O)O)cc(/C=C\NO)c2c1[C@@H](N)[C@@](Cl)(C(=O)O)C2  0.097

## C16H27N3OS2 (±0.04 eV)

isomer                                                                enthalpy above the lowest of these (eV)
CCOCSc1cnc(SC)nc1N(C)CC1CCCCC1                                        0.000
CCC[C@@]12C[C@H](NC(C)=O)N[C@@H](/N=C/[C@@H]3CS3)[C@@H]1[C@@H](SC)C2  0.595
CC(C)[C@@H]1[C@@H]2NCC[C@@H]2N[C@H](Oc2cncs2)S[C@H]1C(C)C             0.817

## C8H10O2 (±0.02 eV)

isomer                  enthalpy above the lowest of these (eV)
C[C@@H](C=O)Cc1ccco1    0.000
CC#C/C=C(\C)OC(C)=O     0.777
C#CC/C=C/[C@@H](O)OC=C  2.409

## C4H6N2O2 (±0.016 eV)

isomer                enthalpy above the lowest of these (eV)
C[C@@](O)(C#N)C(N)=O  0.000
N#C[C@@H](O)CC(N)=O   0.038
C[C@@](N)(C#N)C(=O)O  0.084
N#C[C@@](N)(O)CC=O    0.853